## Calculated electron affinities of radicals (isolated molecules, 298.15 K, machine-learned potential, ±2 kJ/mol)

radical	anion	electron affinity (kJ/mol)
[NH]Cc1cccc(OCc2ccccc2)c1	[NH-]Cc1cccc(OCc2ccccc2)c1	117
[CH2]C(=O)N1CCC(Br)C1	[CH2-]C(=O)N1CCC(Br)C1	169
[CH2]S(=O)CCOC	[CH2-]S(=O)CCOC	173
COC[CH]S(C)=O	COC[CH-]S(C)=O	191
CC(C)(C)CC(C)(C)[S]	CC(C)(C)CC(C)(C)[S-]	210
[CH2]S(=O)(=O)c1ccc(C(C)C)o1	[CH2-]S(=O)(=O)c1ccc(C(C)C)o1	232
[O]CCC(=O)C=CCO	O=C(C=CCO)CC[O-]	239
[O]CC=CC(=O)CCO	O=C(C=CC[O-])CCO	243
COc1cncc([S])c1	COc1cncc([S-])c1	251
O=C([CH]CO)C=CCO	O=C(C=CCO)[CH-]CO	264